Calculated isomers (gas phase, 298.15 K):

C2H2O2S (±1 kJ/mol):

isomer: relative enthalpy (kJ/mol)
O=C(O)C=S: 0.0
O=CC(=O)S: 10.5

C5H6N4O3S (±2 kJ/mol):

CC(=O)[C@H](N)OC(=O)c1nnsn1: 0.0
N#CCc1oc(S(N)(=O)=O)nc1N: 17.2
NC(=O)c1c(S)c(O)nn1/C=N/O: 84.4
CC(=O)c1ncnnc1S(N)(=O)=O: 89.0
NS(=O)(=O)c1nccc(/C=N/O)n1: 117.3
CC(=O)CC(=O)ONc1nnsn1: 131.3
C=CNS(=O)(=O)c1cc(O)nnn1: 181.2
O=C(C/C=N\O)N(O)c1ncns1: 194.1
COC(=O)/C=C\N(O)c1nnns1: 223.9

C18H32BrFO2S (±1.4 kJ/mol):

CC(C)(C)[C@]1(CC[C@@H]2CC[C@](F)(S(C)(=O)=O)C2)CCCC[C@H]1Br: 0.0
CC(C)(C)[C@]1(CC[C@H]2CC[C@@](F)(S(C)(=O)=O)C2)CCCC[C@@H]1Br: 4.6
CC(C)(C)[C@]1(CC[C@H]2CC[C@](F)(S(C)(=O)=O)C2)CCCC[C@@H]1Br: 12.5
CC(C)(C)[C@]1(CC[C@H]2CC[C@](F)(S(C)(=O)=O)C2)CCCC[C@H]1Br: 22.8